## Stick-man of single atoms of B and N, B10N8, computed

Start (Å):
B (0.87, 1.49, 0.02); B (-0.84, 1.41, 0.03); N (-1.70, 0.07, -0.11); B (-0.83, -1.42, -0.03); B (0.80, -1.44, -0.04); N (0.07, -3.39, 0.02); B (0.09, -5.07, 0.03); B (0.10, -6.70, 0.04); N (-3.93, -1.99, 0.03); B (-2.46, -2.52, 0.01); B (2.72, -1.43, 0.00); N (3.89, -0.45, 0.01); B (-2.80, -11.28, -0.03); B (-1.99, -9.82, 0.10); N (-1.17, -8.59, -0.02); N (1.20, -8.61, 0.04); N (1.95, -9.90, -0.04); N (2.67, -11.23, 0.02)

Relaxed: B10N8
Energy released: 947 kcal/mol, ±2%

Relaxed positions (Å):
B (-0.23, 0.36, -0.00); B (-1.80, 0.30, -0.02); N (-1.84, -0.97, -0.02); B (-1.51, -2.36, -0.01); B (0.09, -2.92, 0.01); N (0.61, -4.25, 0.02); B (1.09, -5.41, 0.03); B (1.27, -7.08, 0.03); N (-2.71, -4.98, -0.05); B (-2.33, -3.68, -0.03); B (0.86, -1.49, 0.02); N (0.98, -0.17, 0.02); B (-2.27, -6.18, -0.04); B (-1.21, -7.38, -0.03); N (-0.00, -7.75, -0.00); N (2.53, -7.77, 0.06); N (2.50, -9.01, 0.05); N (2.61, -10.13, 0.05)

Heated to 2200 K, 1.5 ps at each temperature: B10N6 and N2 (nitrogen)